# Conformers (calculated, isolated molecules, atoms numbered as in the SMILES, hydrogens last, machine-learned potential, ±0.4 kJ/mol)

## C(=C/[C@H]1CCO1)/c1ccc2ncccc2c1

conformer: shape, energy above the lowest (kJ/mol)
1: C1-C2-C3-C4 162°; C2-C1-C7-C8 -145°, 0.0
2: C1-C2-C3-C4 107°; C2-C1-C7-C8 146°, 2.5
3: C1-C2-C3-C4 158°; C2-C1-C7-C8 36°, 2.8

## C[S@](=O)CC[C@@H](Cl)Br

1: C1-S2-C4-C5 171°; S2-C4-C5-C6 -77°; C4-C5-C6-Cl7 175°, 0.0
2: C1-S2-C4-C5 172°; S2-C4-C5-C6 -179°; C4-C5-C6-Cl7 -61°, 2.0
3: C1-S2-C4-C5 75°; S2-C4-C5-C6 79°; C4-C5-C6-Cl7 63°, 2.8
4: C1-S2-C4-C5 175°; S2-C4-C5-C6 -173°; C4-C5-C6-Cl7 176°, 2.8
5: C1-S2-C4-C5 66°; S2-C4-C5-C6 160°; C4-C5-C6-Cl7 61°, 4.0

## CN1CCC[C@H]1S

1: C5-C6-S7-H18 59°, 0.0
2: C5-C6-S7-H18 -85°, 6.0
3: C5-C6-S7-H18 -173°, 19.0
4: C5-C6-S7-H18 42°, 21.0
5: C5-C6-S7-H18 -63°, 27.6

## COCCCCCc1ccccc1

1: C1-O2-C3-C4 180°; O2-C3-C4-C5 -63°; C3-C4-C5-C6 -180°; C4-C5-C6-C7 -179°; C5-C6-C7-C8 -63°, 0.0
2: C1-O2-C3-C4 -179°; O2-C3-C4-C5 64°; C3-C4-C5-C6 178°; C4-C5-C6-C7 -179°; C5-C6-C7-C8 -64°, 1.2
3: C1-O2-C3-C4 180°; O2-C3-C4-C5 180°; C3-C4-C5-C6 175°; C4-C5-C6-C7 64°; C5-C6-C7-C8 61°, 1.8
4: C1-O2-C3-C4 -178°; O2-C3-C4-C5 65°; C3-C4-C5-C6 177°; C4-C5-C6-C7 66°; C5-C6-C7-C8 178°, 2.9
5: C1-O2-C3-C4 170°; O2-C3-C4-C5 -65°; C3-C4-C5-C6 -75°; C4-C5-C6-C7 153°; C5-C6-C7-C8 -69°, 3.2

## CC(C)Cc1cccc(OS(C)(=O)=O)c1

1: C1-C2-C4-C5 62°; C2-C4-C5-C6 -106°; C8-C9-O10-S11 112°; C9-O10-S11-C12 -71°, 0.0
2: C1-C2-C4-C5 176°; C2-C4-C5-C6 107°; C8-C9-O10-S11 111°; C9-O10-S11-C12 -70°, 0.8
3: C1-C2-C4-C5 61°; C2-C4-C5-C6 77°; C8-C9-O10-S11 -71°; C9-O10-S11-C12 -68°, 1.0
4: C1-C2-C4-C5 175°; C2-C4-C5-C6 -78°; C8-C9-O10-S11 -112°; C9-O10-S11-C12 71°, 1.2
5: C1-C2-C4-C5 176°; C2-C4-C5-C6 108°; C8-C9-O10-S11 -73°; C9-O10-S11-C12 -71°, 1.3

## C1C[C@]23SCC[C@H]2C[C@H]3N1

1: differs in other angles, 0.0
2: differs in other angles, 10.2
3: differs in other angles, 17.2